**Geometry and vibrations, computed (gas phase, Å, at the energy minimum)**

NC(=O)[C@@H]1C[C@]2(CCc3ncn[nH]3)SCSC[C@@H]12, C11H16N4OS2

34
C11H16N4OS2
H 1.423 -0.370 -1.455
C 1.560 0.852 2.144
C 3.225 2.020 1.630
H -1.043 1.453 -1.286
H 3.846 2.875 1.428
H -0.662 -1.525 -1.764
N -0.519 1.871 -3.723
H 1.301 1.086 -0.418
N 1.916 2.117 1.989
C 0.759 0.251 -0.855
H -0.615 2.686 -3.150
S 0.436 -2.239 0.636
C 0.199 0.346 2.467
H -0.302 1.983 -4.697
C -0.534 0.570 -1.673
C -1.085 -0.756 -1.116
H -3.112 -1.193 -1.724
C -0.366 0.637 -3.173
O -0.106 -0.347 -3.839
H -0.904 1.239 0.857
N 3.699 0.790 1.551
C -2.511 -1.124 -0.818
H 0.284 -0.627 2.949
H -1.553 -2.264 1.993
C -0.128 -0.608 0.083
H -1.660 -0.171 1.558
H -0.258 1.036 3.174
N 2.613 0.058 1.890
H -1.110 -3.859 1.393
H -3.001 -0.437 -0.130
S -2.517 -2.827 -0.156
C -1.220 -2.812 1.115
C -0.701 0.234 1.231
H 2.645 -0.947 1.890

Vibrational wavenumbers, cm⁻¹: 12, 44, 56, 70, 80, 92, 116, 154, 203, 231, 234, 249, 277, 291, 306, 321, 356, 370, 400, 411, 471, 531, 561, 581, 609, 628, 655, 672, 681, 702, 715, 752, 754, 759, 807, 849, 850, 900, 905, 917, 956, 978, 984, 1017, 1027, 1040, 1060, 1076, 1097, 1114, 1124, 1129, 1158, 1188, 1197, 1211, 1219, 1223, 1248, 1255, 1272, 1277, 1283, 1296, 1309, 1318, 1368, 1382, 1412, 1436, 1440, 1451, 1479, 1483, 1489, 1502, 1518, 1595, 1629, 1767, 3045, 3059, 3064, 3068, 3069, 3076, 3084, 3092, 3114, 3121, 3129, 3150, 3273, 3604, 3643, 3744
Zero-point energy: 7.496 eV
Entropy at 298.15 K (vibrations below 60 cm^-1 counted as 60): 556.1 J/(mol K)
Rotational constants (GHz): 0.438, 0.294, 0.206

NC(=O)[C@@H]1C[C@]2(CCc3ncn[nH]3)SCSC[C@H]12, C11H16N4OS2

34
C11H16N4OS2
H 0.209 3.359 -0.843
C -1.545 -1.101 1.927
C -2.552 -0.794 0.877
C -0.286 0.352 -2.133
H 1.837 1.687 -0.722
H 0.147 1.291 -2.473
H 4.042 -1.268 -2.076
H -0.756 4.018 0.488
C -0.317 3.111 0.079
H 0.488 -2.782 3.622
H 2.812 -2.140 -1.226
H -1.487 -1.603 -0.801
H 0.511 -0.669 0.667
C -1.934 -0.648 -0.519
C 0.818 -0.552 -1.566
H -0.936 -0.052 -2.906
H -2.742 -0.458 -1.230
C 0.527 0.050 -0.147
N 3.099 -1.330 -1.740
H 2.381 0.766 0.671
S -1.701 2.000 -0.227
H -0.950 0.829 2.574
H 0.543 -1.606 -1.587
C 1.499 1.179 0.182
C -0.881 0.454 -0.712
N -1.061 -2.299 2.214
N 0.027 -0.746 3.451
H -3.096 0.109 1.145
O 2.531 0.572 -2.815
C -0.110 -2.024 3.148
S 0.854 2.462 1.276
N -0.918 -0.175 2.671
C 2.210 -0.375 -2.121
H -3.263 -1.618 0.851

Vibrational wavenumbers, cm⁻¹: 39, 43, 52, 72, 89, 102, 126, 138, 173, 185, 230, 264, 271, 286, 330, 332, 342, 362, 367, 420, 481, 508, 540, 577, 616, 622, 669, 680, 697, 698, 742, 754, 770, 782, 821, 842, 859, 884, 898, 904, 950, 963, 980, 1004, 1027, 1049, 1062, 1066, 1096, 1108, 1131, 1133, 1150, 1168, 1194, 1205, 1214, 1225, 1244, 1262, 1273, 1288, 1296, 1301, 1314, 1321, 1370, 1377, 1380, 1429, 1438, 1439, 1473, 1480, 1486, 1498, 1518, 1595, 1628, 1759, 3033, 3051, 3057, 3072, 3073, 3080, 3088, 3109, 3126, 3128, 3132, 3136, 3268, 3594, 3606, 3747
Zero-point energy: 7.486 eV
Entropy at 298.15 K (vibrations below 60 cm^-1 counted as 60): 555.9 J/(mol K)
Rotational constants (GHz): 0.451, 0.311, 0.271

C[C@@H]1NCCCC[C@@](CN(C)C)(C(C)(C)F)N1, C13H28FN3

45
C13H28FN3
H 0.346 -1.721 1.841
H 0.596 -3.266 0.037
H -0.942 -3.919 -0.528
H -2.915 -1.089 0.504
C 0.727 1.021 -2.880
H 1.443 2.127 -1.308
C -0.400 -1.145 1.289
C 1.597 -0.341 -0.043
H 0.474 -1.419 -1.558
C 1.545 0.507 2.855
H 1.060 -0.303 3.397
C -2.488 -2.090 0.522
H -2.082 1.420 -2.384
H -1.115 1.010 3.079
C -0.467 -3.336 0.261
H 1.792 1.292 3.568
C -0.545 1.919 -0.936
F 1.354 2.152 1.214
H 2.089 -1.053 0.623
H -0.587 -3.878 1.210
H -0.247 2.543 3.086
H -1.147 -0.803 2.007
H -2.946 -2.677 -0.274
H 2.172 -1.816 -1.486
H -1.751 3.146 -2.225
C -0.590 1.728 2.451
H 2.740 0.425 -2.445
N 0.590 2.034 -1.840
C -1.842 2.213 -1.675
N -0.746 0.666 -0.212
C 1.467 -0.984 -1.433
C 0.621 1.087 1.799
C 0.278 0.095 0.655
C 1.769 -0.055 -2.606
H -2.739 -2.561 1.485
H 1.873 -0.658 -3.512
H 2.273 0.513 -0.109
H 0.980 1.512 -3.824
H 2.469 0.139 2.417
H -1.068 -0.067 -0.832
H -0.242 0.543 -3.038
N -1.054 -2.009 0.302
H -1.286 2.108 1.711
H -0.390 2.704 -0.198
H -2.666 2.284 -0.967

Vibrational wavenumbers, cm⁻¹: 30, 68, 78, 94, 116, 135, 156, 183, 207, 217, 234, 242, 254, 256, 262, 273, 282, 307, 317, 329, 345, 371, 384, 412, 423, 444, 458, 464, 496, 516, 560, 611, 642, 697, 712, 747, 805, 832, 846, 867, 874, 901, 915, 941, 948, 962, 985, 997, 1014, 1043, 1068, 1074, 1083, 1094, 1105, 1123, 1134, 1143, 1163, 1181, 1188, 1195, 1211, 1227, 1245, 1258, 1271, 1290, 1303, 1307, 1324, 1360, 1364, 1374, 1384, 1384, 1400, 1404, 1410, 1412, 1418, 1425, 1442, 1466, 1479, 1485, 1486, 1488, 1494, 1496, 1497, 1502, 1503, 1506, 1508, 1511, 1513, 1515, 1518, 1520, 1522, 2942, 2948, 3004, 3016, 3023, 3027, 3039, 3039, 3052, 3054, 3059, 3064, 3074, 3076, 3080, 3082, 3090, 3098, 3118, 3122, 3127, 3128, 3134, 3141, 3148, 3164, 3512, 3566
Zero-point energy: 11.218 eV
Entropy at 298.15 K (vibrations below 60 cm^-1 counted as 60): 569.7 J/(mol K)
Rotational constants (GHz): 0.497, 0.441, 0.356

OCCS, C2H6OS

10
C2H6OS
S 0.513 1.795 -0.269
C -0.333 -0.783 0.299
H -0.387 -1.818 -0.036
C 0.305 0.067 -0.784
H -0.269 0.025 -1.707
H 0.578 0.132 1.724
O 0.424 -0.789 1.488
H -0.790 2.094 -0.212
H 1.314 -0.287 -0.988
H -1.355 -0.434 0.484

Vibrational wavenumbers, cm⁻¹: 163, 241, 276, 445, 488, 673, 797, 901, 951, 1099, 1110, 1210, 1228, 1320, 1384, 1432, 1466, 1516, 2697, 3004, 3069, 3095, 3130, 3778
Zero-point energy: 2.199 eV
Entropy at 298.15 K (vibrations below 60 cm^-1 counted as 60): 304.5 J/(mol K)
Rotational constants (GHz): 12.229, 3.512, 3.004

C[C@@]12N[C@@H]([C@H](N)O)CC[C@H]1CCS2, C9H18N2OS

31
C9H18N2OS
C 1.659 0.631 -1.222
H 0.309 4.376 -0.539
H 0.084 -2.181 -1.898
H -2.141 -2.458 -1.135
N -1.463 -3.521 0.476
H 2.303 1.475 -0.983
C 0.295 -1.227 1.002
C 0.215 0.886 -0.797
H 0.332 3.076 1.833
C 0.053 1.254 0.679
C -0.218 3.478 -0.228
H 0.284 0.283 2.575
H -1.208 3.756 0.127
H 0.032 -1.891 1.823
C 0.658 0.169 1.557
H 1.614 2.741 0.671
C 0.538 2.681 0.838
O -0.167 -2.979 -1.411
C -1.216 -2.556 -0.555
H -1.772 -0.851 0.585
H 1.146 -1.674 0.489
H 1.742 0.284 1.604
N -0.598 -0.299 -1.119
H -1.478 0.012 -1.512
S -0.406 2.372 -1.678
H -0.586 -3.778 0.911
H 1.683 0.482 -2.300
H -1.838 -4.365 0.065
H 2.056 -0.265 -0.747
C -0.885 -1.181 0.034
H -1.028 1.270 0.857

Vibrational wavenumbers, cm⁻¹: 60, 87, 108, 162, 183, 208, 252, 264, 274, 300, 319, 343, 362, 414, 426, 466, 506, 515, 553, 559, 587, 653, 695, 715, 796, 806, 843, 868, 884, 910, 934, 962, 980, 997, 1026, 1036, 1066, 1093, 1103, 1118, 1138, 1153, 1162, 1171, 1202, 1213, 1237, 1242, 1281, 1296, 1314, 1316, 1343, 1349, 1359, 1367, 1373, 1403, 1412, 1416, 1468, 1482, 1487, 1489, 1499, 1504, 1510, 1521, 1675, 2992, 3004, 3012, 3043, 3046, 3052, 3068, 3069, 3083, 3098, 3116, 3130, 3130, 3133, 3511, 3514, 3594, 3706
Zero-point energy: 7.508 eV
Entropy at 298.15 K (vibrations below 60 cm^-1 counted as 60): 462.7 J/(mol K)
Rotational constants (GHz): 1.428, 0.452, 0.405

COc1ccc(CCCC#N)cc1, C11H13NO

26
C11H13NO
C -0.413 2.832 0.732
H 1.185 -4.028 0.210
H -1.262 2.573 -1.218
H 1.487 -2.069 -0.893
H 0.047 -5.288 -0.313
H 0.649 1.269 1.787
N 3.057 2.796 0.496
C 0.368 -4.265 -0.474
C -0.412 2.184 -0.655
H -2.568 0.625 -0.067
C -0.602 -2.114 -0.357
O -0.764 -3.457 -0.219
H -2.663 -1.838 0.134
C 0.735 2.343 1.619
C -1.675 0.038 -0.243
C 0.639 -0.104 -0.816
H 1.576 0.369 -1.084
C -1.741 -1.338 -0.128
C 0.593 -1.495 -0.705
H 0.712 -4.147 -1.503
H -0.356 3.916 0.630
C -0.482 0.683 -0.588
H 0.489 2.484 -1.191
H -1.347 2.600 1.245
H 0.707 2.835 2.590
C 2.041 2.596 1.011

Vibrational wavenumbers, cm⁻¹: 32, 41, 65, 105, 117, 175, 226, 246, 268, 330, 362, 374, 398, 424, 459, 525, 545, 585, 647, 715, 734, 788, 827, 832, 849, 862, 914, 955, 977, 1019, 1027, 1033, 1083, 1090, 1128, 1180, 1183, 1198, 1211, 1214, 1238, 1286, 1301, 1338, 1341, 1362, 1385, 1388, 1456, 1476, 1480, 1492, 1498, 1507, 1518, 1556, 1629, 1666, 2295, 3022, 3044, 3048, 3066, 3089, 3091, 3100, 3116, 3159, 3166, 3175, 3206, 3221
Zero-point energy: 5.917 eV
Entropy at 298.15 K (vibrations below 60 cm^-1 counted as 60): 465.3 J/(mol K)
Rotational constants (GHz): 1.581, 0.420, 0.364